Enthalpies of homolysis, computed (gas phase, 298.15 K, ±1.9 kJ/mol)

**C=CC(C)CC[N+](=O)[O-]**

bond: radicals formed | enthalpy of homolysis (kJ/mol)
C-C: vinyl radical, [CH]=C + C[CH]CC[N+](=O)[O-] | 418
C-C: C=C[CH]CC[N+](=O)[O-] + methyl radical, [CH3] | 319
C-C: C=C[CH]C + [CH2]C[N+](=O)[O-] | 318
C-C: [CH2]C(C)C=C + [CH2][N+](=O)[O-] | 385
C-H: [CH]=CC(C)CC[N+](=O)[O-] + hydrogen atom, [H] | 467
C-H: C=[C]C(C)CC[N+](=O)[O-] + hydrogen atom, [H] | 452
C-H: C=C[C](C)CC[N+](=O)[O-] + hydrogen atom, [H] | 352
C-H: [CH2]C(C=C)CC[N+](=O)[O-] + hydrogen atom, [H] | 428
C-H: C=CC(C)[CH]C[N+](=O)[O-] + hydrogen atom, [H] | 418
C-H: C=CC(C)C[CH][N+](=O)[O-] + hydrogen atom, [H] | 406
C-N: [CH2]CC(C)C=C + O=[N+][O-] | 263

**CC(C)(C)C=CCl**

C-C: methyl radical, [CH3] + C[C](C)C=CCl | 303
C-C: tert-butyl radical, C[C](C)C + [CH]=CCl | 414
C-Cl: [CH]=CC(C)(C)C + chlorine atom, [Cl] | 396
C-H: [CH2]C(C)(C)C=CCl + hydrogen atom, [H] | 429
C-H: CC(C)(C)[C]=CCl + hydrogen atom, [H] | 453
C-H: CC(C)(C)C=[C]Cl + hydrogen atom, [H] | 454

**OCn1cccc1**

C-O: hydroxyl radical, [OH] + [CH2]n1cccc1 | 377
C-N: [CH2]O + C1=C[N]C=C1 | 334
O-H: [O]Cn1cccc1 + hydrogen atom, [H] | 445
C-H: O[CH]n1cccc1 + hydrogen atom, [H] | 395
C-H: OCn1[c]ccc1 + hydrogen atom, [H] | 501
C-H: OCn1c[c]cc1 + hydrogen atom, [H] | 499

**C#CCCCC(C)C**

C-C: [C]#C + [CH2]CCC(C)C | 524
C-C: C#C[CH2] + [CH2]CC(C)C | 328
C-C: C#CC[CH2] + [CH2]C(C)C | 376
C-C: C#CCC[CH2] + isopropyl radical, C[CH]C | 365
C-C: C#CCCC[CH]C + methyl radical, [CH3] | 368
C-H: [C]#CCCCC(C)C + hydrogen atom, [H] | 557
C-H: C#C[CH]CCC(C)C + hydrogen atom, [H] | 371
C-H: C#CC[CH]CC(C)C + hydrogen atom, [H] | 417
C-H: C#CCC[CH]C(C)C + hydrogen atom, [H] | 416
C-H: C#CCCC[C](C)C + hydrogen atom, [H] | 404
C-H: C#CCCCC([CH2])C + hydrogen atom, [H] | 426

**NCCC[SiH3]**

C-N: amino radical, [NH2] + [CH2]CC[SiH3] | 359
C-C: [CH2]N + [CH2]C[SiH3] | 334
C-C: [CH2]CN + [CH2][SiH3] | 362
C-Si: [CH2]CCN + [SiH3] | 358
N-H: [NH]CCC[SiH3] + hydrogen atom, [H] | 416
C-H: N[CH]CC[SiH3] + hydrogen atom, [H] | 386
C-H: NC[CH]C[SiH3] + hydrogen atom, [H] | 406
C-H: NCC[CH][SiH3] + hydrogen atom, [H] | 402
Si-H: NCCC[SiH2] + hydrogen atom, [H] | 387

**COC(=O)C=C(C)O**

C-O: methyl radical, [CH3] + CC(O)=CC([O])=O | 380
C-O: methoxy radical, C[O] + CC(O)=C[C]=O | 430
C-C: CO[C]=O + [CH]=C(C)O | 493
C-C: COC(=O)C=[C]O + methyl radical, [CH3] | 441
C-O: C[C]=CC(=O)OC + hydroxyl radical, [OH] | 499
C-H: [CH2]OC(=O)C=C(C)O + hydrogen atom, [H] | 415
C-H: COC(=O)[C]=C(C)O + hydrogen atom, [H] | 492
C-H: [CH2]C(O)=CC(=O)OC + hydrogen atom, [H] | 383
O-H: COC(=O)C=C(C)[O] + hydrogen atom, [H] | 398

**OB(O)n1cnnc1O**

B-O: hydroxyl radical, [OH] + O[B]n1cnnc1O | 637
B-N: O[B]O + OC1=NN=C[N]1 | 493
C-O: OB(O)n1[c]nnc1 + hydroxyl radical, [OH] | 511
O-H: [O]B(O)n1cnnc1O + hydrogen atom, [H] | 512
C-H: OB(O)n1[c]nnc1O + hydrogen atom, [H] | 499
O-H: [O]c1nncn1B(O)O + hydrogen atom, [H] | 340

**NCN1CCOCC1**

C-N: amino radical, [NH2] + [CH2]N1CCOCC1 | 339
C-N: [CH2]N + C1COCC[N]1 | 320
N-H: [NH]CN1CCOCC1 + hydrogen atom, [H] | 421
C-H: N[CH]N1CCOCC1 + hydrogen atom, [H] | 387
C-H: NCN1[CH]COCC1 + hydrogen atom, [H] | 390
C-H: NCN1C[CH]OCC1 + hydrogen atom, [H] | 406